**Geometry, calculated (isolated molecules, Å, at the energy minimum)**

CN(C)[C@H]1OC[C@H](C(=O)Oc2cccc(Cl)c2)O1, C12H14ClNO4:

Rotational constants (GHz): 1.385, 0.134, 0.129

32
C12H14ClNO4
H 1.0732 1.5679 -0.6809
C -1.1283 1.4237 3.7332
C -0.4510 -0.2179 -4.3737
O -0.4839 -1.1143 0.9420
O -0.5569 1.0943 1.4694
C 0.2940 0.5908 5.5063
C 0.4080 1.0922 -1.3973
C -0.8740 0.5419 -0.7822
H -0.7042 -0.5696 -5.3716
H 0.4996 0.4924 6.5612
H -1.2989 0.3361 -3.9803
H 0.2678 -1.9565 -1.6197
C -0.2631 0.8615 2.8092
C -0.8331 1.2800 5.0818
O 1.0188 -0.0821 -1.8936
H 1.0814 -3.0263 -3.3963
N -0.1859 -1.3708 -3.5295
C 0.8741 0.1683 3.1952
H -2.0044 1.9619 3.4052
C -0.6235 0.0277 0.6241
C 0.9153 -2.1679 -4.0443
O -1.2052 -0.5018 -1.6552
C 1.1411 0.0379 4.5523
C -0.0093 -1.0533 -2.1622
H 1.8485 -1.5965 -4.1175
H 2.0205 -0.5020 4.8716
Cl -1.8989 1.9769 6.2523
H 0.6535 -2.5322 -5.0357
H 0.4167 0.4490 -4.4512
H 0.1683 1.7898 -2.2028
H -1.6857 1.2657 -0.7634
H 1.5256 -0.2668 2.4536

CN(C)[C@H]1OC[C@@H](C(=O)Oc2cccc(Cl)c2)O1, C12H14ClNO4:

Rotational constants (GHz): 0.679, 0.241, 0.208

32
C12H14ClNO4
H 0.9298 -3.4926 0.0473
O 1.0427 -2.7042 1.9153
C -2.5350 1.9706 -0.9837
H -1.1474 4.8150 -2.2261
C -0.9716 -1.5530 1.6588
H -3.3409 3.6757 -2.0010
H -3.4766 1.4530 -0.8781
H 1.4017 -0.4087 -1.8419
C 0.9783 -1.3222 -1.4289
O -1.4716 0.1130 0.0437
H -0.2068 -2.4519 3.5105
C 2.7446 -1.4041 0.1812
H 1.3958 -2.1751 -1.9828
C -0.9693 -0.0782 1.2858
C 0.6818 -2.5668 0.5777
C -1.3790 1.3907 -0.4919
O -0.6434 0.8016 2.0309
H 3.2190 -2.2620 -0.3161
H 0.6413 -0.9680 3.0011
C 0.1496 -1.8760 2.6609
C -1.2251 3.8549 -1.7395
H 2.9826 -1.4390 1.2391
H 0.7466 1.5359 -0.2092
C -2.4482 3.2095 -1.6101
H 3.1565 -0.4925 -0.2470
H -1.9625 -1.7920 2.0423
C -0.1407 2.0068 -0.6043
N 1.2984 -1.3941 -0.0067
H -0.0986 -1.3030 -1.5636
Cl 1.4472 4.0283 -1.3955
C -0.0857 3.2409 -1.2331
O -0.7134 -2.4125 0.5651

CN(C)[C@H]1OCO[C@H]1C[C@@H]1C[C@@H](S(C)(=O)=O)c2cccnc21, C15H22N2O4S:

Rotational constants (GHz): 0.501, 0.145, 0.131

44
C15H22N2O4S
H -3.9801 -2.1717 0.5290
O 3.9773 0.5349 0.1834
C 1.7437 1.0760 0.3959
H 4.5446 2.5067 0.3531
C -2.1094 -0.1945 1.3226
C -0.4446 0.0450 -0.3921
C -2.5807 -0.5689 2.5719
C 3.8003 1.8195 0.7496
C -0.4350 -1.5962 2.9167
H 0.5831 1.6950 -1.2882
S -4.4553 0.0516 -0.1211
O -5.2107 0.2845 1.0780
H -3.7757 -1.9286 -1.2394
C -4.3757 -1.6982 -0.3648
H 4.3727 -1.2365 -1.9485
N 0.0367 -1.2171 1.7220
H 2.5312 -0.9312 0.2265
C -1.8263 0.3659 -0.9967
O 2.5247 2.2689 0.3812
C 3.2887 -1.3123 -2.0988
C -2.7758 0.5592 0.2050
C -0.8038 -0.5229 0.9571
H 0.2457 -2.1686 3.5333
H -5.4074 -1.9999 -0.5299
H 1.5854 0.7717 1.4365
H -2.9172 1.6147 0.4555
H -2.0151 -1.6245 4.3638
H -2.1661 -0.4749 -1.6009
H -3.5837 -0.3201 2.8898
H 2.9201 -2.1822 -1.5579
C 2.6881 0.0452 -0.2295
N 2.5825 -0.1190 -1.6520
C 3.0298 1.0349 -2.4235
H 3.0986 -1.4617 -3.1606
H -1.8147 1.2413 -1.6409
C 0.4154 1.3105 -0.2830
C -1.7109 -1.2928 3.3820
H 3.8766 1.7445 1.8408
H 2.5464 1.9423 -2.0748
H 0.0991 -0.6818 -0.9943
H 4.1143 1.1788 -2.3515
O -4.8613 0.6587 -1.3544
H 2.7700 0.8755 -3.4688
H -0.1252 2.0782 0.2778

CN(C)[C@H]1ON(C#N)C[C@H]1N, C6H12N4O:

Rotational constants (GHz): 1.858, 0.845, 0.703

23
C6H12N4O
N -1.2755 -0.6953 1.6376
H -1.7921 -1.2711 -2.0044
H -0.5834 2.2097 2.0009
H 0.6015 0.1283 2.1609
C 1.7394 2.4103 1.0412
H -1.9534 -0.1401 -0.6652
O 0.9515 1.0304 -0.5914
N -0.0909 -1.0941 -0.8274
H 0.2114 -2.4574 -2.3731
H -1.0259 0.3253 -2.1109
C 0.7698 -1.6873 -1.8447
H 1.1236 -0.9515 -2.5749
N 2.6673 2.7463 1.6522
H 1.5648 -0.7300 0.2996
C -0.4900 1.6133 1.0975
N 0.6390 2.1038 0.3018
H -1.2082 -1.5429 1.0859
C 0.6222 -0.2404 0.0582
C -0.1317 0.1510 1.3515
H 1.6314 -2.1518 -1.3697
C -1.2772 -0.4985 -1.4365
H -1.3002 -0.9554 2.6115
H -1.3933 1.6975 0.4994

CN(C)[C@H]1ON(C#N)C[C@@H]1N, C6H12N4O:

Rotational constants (GHz): 1.802, 0.836, 0.755

23
C6H12N4O
H -2.3675 -0.2332 -2.5647
H -3.1982 -0.3584 -0.3200
H -0.3135 -1.3152 1.3385
H -1.4692 1.2595 -2.2360
H 0.1181 0.7198 2.4515
N -1.1900 -0.3379 -0.8498
H 1.8056 0.1415 2.4558
H -0.6267 -0.1747 -2.8554
C -2.2646 0.0620 0.0485
O 0.2633 1.3780 -0.0913
C 0.5377 -0.7802 0.9255
N 1.2639 1.4825 0.9148
H 0.8277 -0.3022 -1.1686
H -2.3704 1.1490 0.1159
C 2.4962 1.3780 0.3450
C 0.1148 -0.0573 -0.3778
C -1.4237 0.1657 -2.1976
H -2.0931 -0.3301 1.0486
C 0.9450 0.3761 1.8360
H 1.3313 -2.5010 0.1750
N 1.6205 -1.7400 0.7755
H 2.4299 -1.3104 0.3414
N 3.5627 1.3284 -0.1109

CN(C)[C@H]1OO[C@H]2CCCCC[C@H]12, C10H19NO2:

Rotational constants (GHz): 1.402, 0.555, 0.466

32
C10H19NO2
H -1.9494 2.3975 -2.0102
H -2.7687 1.4042 -0.0794
C -1.5000 -0.1933 0.6304
C 1.3031 -2.4206 1.0626
C -1.4250 1.4906 -2.3243
H 0.5622 -0.1908 2.2704
C -2.5661 0.3589 -0.3255
H -3.1570 0.2509 -2.3826
C 0.1916 1.4510 -0.3700
H -1.6959 -0.6440 -2.0475
H -3.4980 -0.1763 -0.1391
H -1.4344 1.4940 -3.4154
H 0.8627 -2.6092 2.0554
C 3.0555 -1.0847 1.9481
N 1.9596 -1.1256 0.9904
H 2.7081 -1.2546 2.9796
C -2.2238 0.2862 -1.8185
H -0.4221 2.1902 0.1591
H 0.5132 -2.4980 0.3183
O 1.5584 1.6840 -0.0586
C 0.0312 1.5721 -1.8699
H -1.6455 -1.2684 0.7573
H 2.0341 -3.2011 0.8632
C 1.0011 -0.0735 1.2648
O 1.6276 1.1979 1.3141
H 3.7731 -1.8627 1.6957
H 3.5489 -0.1199 1.8998
H 0.4554 2.5227 -2.1968
H 0.1938 -0.6569 -0.6212
H 0.6186 0.7779 -2.3356
C -0.0691 0.0470 0.1687
H -1.6430 0.2547 1.6166